# Conformers (computed, isolated molecules, atoms numbered as in the SMILES, hydrogens last, machine-learned potential, ±0.4 kJ/mol)

## CP(C)ONc1c[nH]c([N+](=O)[O-])n1

conformer: shape | ΔE (kJ/mol)
- 1: C1-P2-O4-N5 50°; P2-O4-N5-C6 -126°; O4-N5-C6-C7 23°; N8-C9-N10-O11 -180° | 0.00
- 2: C1-P2-O4-N5 -83°; P2-O4-N5-C6 -114°; O4-N5-C6-C7 28°; N8-C9-N10-O11 0° | 5.50
- 3: C1-P2-O4-N5 -81°; P2-O4-N5-C6 135°; O4-N5-C6-C7 -27°; N8-C9-N10-O11 0° | 5.65
- 4: C1-P2-O4-N5 52°; P2-O4-N5-C6 126°; O4-N5-C6-C7 111°; N8-C9-N10-O11 1° | 8.72

## CC(C)[C@@H](C=O)/C=C\Cc1ccccc1

- 1: C1-C2-C4-C5 -180°; C2-C4-C5-O6 -128°; C2-C4-C7-C8 137°; C7-C8-C9-C10 115°; C8-C9-C10-C11 -78° | 0.00
- 2: C1-C2-C4-C5 63°; C2-C4-C5-O6 19°; C2-C4-C7-C8 137°; C7-C8-C9-C10 -119°; C8-C9-C10-C11 -124° | 1.77
- 3: C1-C2-C4-C5 65°; C2-C4-C5-O6 17°; C2-C4-C7-C8 135°; C7-C8-C9-C10 70°; C8-C9-C10-C11 53° | 2.92
- 4: C1-C2-C4-C5 165°; C2-C4-C5-O6 126°; C2-C4-C7-C8 103°; C7-C8-C9-C10 112°; C8-C9-C10-C11 131° | 3.57
- 5: C1-C2-C4-C5 63°; C2-C4-C5-O6 17°; C2-C4-C7-C8 131°; C7-C8-C9-C10 100°; C8-C9-C10-C11 76° | 4.30

## CP(C)/C=N\OC(=O)CC(F)F

- 1: C1-P2-C4-N5 -62°; C4-N5-O6-C7 -177°; N5-O6-C7-O8 -176°; O6-C7-C9-C10 171°; C7-C9-C10-F11 -74° | 0.00
- 2: C1-P2-C4-N5 -166°; C4-N5-O6-C7 164°; N5-O6-C7-O8 -5°; O6-C7-C9-C10 118°; C7-C9-C10-F11 -67° | 1.08
- 3: C1-P2-C4-N5 68°; C4-N5-O6-C7 -171°; N5-O6-C7-O8 5°; O6-C7-C9-C10 -129°; C7-C9-C10-F11 -176° | 1.44
- 4: C1-P2-C4-N5 -167°; C4-N5-O6-C7 176°; N5-O6-C7-O8 -5°; O6-C7-C9-C10 144°; C7-C9-C10-F11 173° | 1.57
- 5: C1-P2-C4-N5 -174°; C4-N5-O6-C7 175°; N5-O6-C7-O8 -5°; O6-C7-C9-C10 31°; C7-C9-C10-F11 62° | 2.41

## CC(=O)CC[C@@H](N=O)[C@@H]1CO1

- 1: C1-C2-C4-C5 161°; C2-C4-C5-C6 -60°; C4-C5-C6-N7 180°; C5-C6-N7-O8 123°; C5-C6-C9-C10 148° | 0.00
- 2: C1-C2-C4-C5 160°; C2-C4-C5-C6 -61°; C4-C5-C6-N7 -170°; C5-C6-N7-O8 -110°; C5-C6-C9-C10 150° | 0.75
- 3: C1-C2-C4-C5 -170°; C2-C4-C5-C6 70°; C4-C5-C6-N7 79°; C5-C6-N7-O8 -98°; C5-C6-C9-C10 54° | 4.87
- 4: C1-C2-C4-C5 177°; C2-C4-C5-C6 180°; C4-C5-C6-N7 180°; C5-C6-N7-O8 -107°; C5-C6-C9-C10 154° | 6.12

## C=C[C@@H]1CO[C@@H](O)C1

- 1: C1-C2-C3-C4 -122°; O5-C6-O7-H16 -54° | 0.00
- 2: C1-C2-C3-C4 -125°; O5-C6-O7-H16 -59° | 3.57
- 3: C1-C2-C3-C4 124°; O5-C6-O7-H16 -54° | 4.56
- 4: C1-C2-C3-C4 11°; O5-C6-O7-H16 -60° | 7.87
- 5: C1-C2-C3-C4 -128°; O5-C6-O7-H16 61° | 15.11

## C#CCC(O)(O)COC(F)(F)F

- 1: C2-C3-C4-O5 -52°; C3-C4-O5-H16 56°; C3-C4-O6-H17 177°; C3-C4-C7-O8 -169°; C4-C7-O8-C9 -178° | 0.00
- 2: C2-C3-C4-O5 -63°; C3-C4-O5-H16 44°; C3-C4-O6-H17 -55°; C3-C4-C7-O8 52°; C4-C7-O8-C9 176° | 2.14
- 3: C2-C3-C4-O5 -177°; C3-C4-O5-H16 172°; C3-C4-O6-H17 66°; C3-C4-C7-O8 -167°; C4-C7-O8-C9 -174° | 2.33
- 4: C2-C3-C4-O5 175°; C3-C4-O5-H16 74°; C3-C4-O6-H17 169°; C3-C4-C7-O8 -171°; C4-C7-O8-C9 165°; hydrogen bond O6-H···O8 2.21 Å | 3.05
- 5: C2-C3-C4-O5 179°; C3-C4-O5-H16 -179°; C3-C4-O6-H17 53°; C3-C4-C7-O8 -59°; C4-C7-O8-C9 180° | 4.77